# Proton affinities, computed (gas phase, 298.15 K, ±0.018 eV)

## CC(=S)C(F)(F)F

| ion formed | atom | proton affinity (eV) |
| --- | --- | --- |
| CC(=[SH+])C(F)(F)F | S | 7.922 |

## CC(=S)C(F)F

| ion formed | atom | proton affinity (eV) |
| --- | --- | --- |
| CC(=[SH+])C(F)F | S | 8.108 |

## CC(=S)C1CC1

| ion formed | atom | proton affinity (eV) |
| --- | --- | --- |
| CC(=[SH+])C1CC1 | S | 9.005 |

## CC(=S)C=O

| ion formed | atom | proton affinity (eV) |
| --- | --- | --- |
| CC(=[SH+])C=O | S | 8.166 |
| CC(=S)C=[OH+] | O | 7.946 |